Bond dissociation enthalpy by substituent, computed (gas phase, 298.15 K, ±0.5 kcal/mol)

| substituent | molecule | product | bond dissociation enthalpy (kcal/mol) |
| --- | --- | --- | --- |
| acetyl | CC(=O)c1ncccc1[N+](=O)[O-] | CC(=O)c1ncc[c]c1[N+](=O)[O-] + [H] | 115.2 |
| hydroxy | O=[N+]([O-])c1cccnc1O | O=[N+]([O-])c1[c]ccnc1O + [H] | 115.1 |
| bromo | O=[N+]([O-])c1cccnc1Br | O=[N+]([O-])c1[c]ccnc1Br + [H] | 115.1 |
| isopropenyl | C=C(C)c1ncccc1[N+](=O)[O-] | C=C(C)c1ncc[c]c1[N+](=O)[O-] + [H] | 114.6 |
| dimethoxyphosphoryloxy | COP(=O)(OC)Oc1ncccc1[N+](=O)[O-] | COP(=O)(OC)Oc1ncc[c]c1[N+](=O)[O-] + [H] | 115.3 |
| sulfooxy | O=[N+]([O-])c1cccnc1OS(=O)(=O)O | O=[N+]([O-])c1[c]ccnc1OS(=O)(=O)O + [H] | 116.2 |
| dimethylamino | CN(C)c1ncccc1[N+](=O)[O-] | CN(C)c1ncc[c]c1[N+](=O)[O-] + [H] | 114.3 |
| nitro | O=[N+]([O-])c1cccnc1[N+](=O)[O-] | O=[N+]([O-])c1[c]ccnc1[N+](=O)[O-] + [H] | 116.1 |
| methylsulfonyl | CS(=O)(=O)c1ncccc1[N+](=O)[O-] | CS(=O)(=O)c1ncc[c]c1[N+](=O)[O-] + [H] | 115.1 |
| phenyl | O=[N+]([O-])c1cccnc1-c1ccccc1 | O=[N+]([O-])c1[c]ccnc1-c1ccccc1 + [H] | 114.8 |
| H | O=[N+]([O-])c1cccnc1 | O=[N+]([O-])c1[c]ccnc1 + [H] | 115.2 |
| peroxycarboxy | O=C(OO)c1ncccc1[N+](=O)[O-] | O=C(OO)c1ncc[c]c1[N+](=O)[O-] + [H] | 115.7 |
| methylperoxy | COOc1ncccc1[N+](=O)[O-] | COOc1ncc[c]c1[N+](=O)[O-] + [H] | 115.4 |
| hydroxymethyl | O=[N+]([O-])c1cccnc1CO | O=[N+]([O-])c1[c]ccnc1CO + [H] | 115.2 |
| mercapto | O=[N+]([O-])c1cccnc1S | O=[N+]([O-])c1[c]ccnc1S + [H] | 115.1 |